**Computed heats of reaction (gas phase, 298.15 K, from a machine-learned potential, ±0.8 kcal/mol)**

{"reaction": "O=C(O)C(NF)c1ccccc1 + ClCl (chlorine) ⇌ O=C(O)C(NF)c1ccccc1Cl + Cl (hydrogen chloride)", "type": "chlorination of the aromatic ring", "delta_h_kcal_per_mol": -28.2, "delta_g_kcal_per_mol": -27.4}
{"reaction": "O=C(O)C(NF)c1ccccc1 + ClCl (chlorine) ⇌ O=C(O)C(Cl)(NF)c1ccccc1 + Cl (hydrogen chloride)", "type": "chlorination of a saturated carbon", "delta_h_kcal_per_mol": -24.8, "delta_g_kcal_per_mol": -23.7}
{"reaction": "O=C(O)C(NF)c1ccccc1 + C (methane) ⇌ Cc1ccccc1 (toluene) + O=C(O)CNF", "type": "exchange of groups with methane", "delta_h_kcal_per_mol": 3.5, "delta_g_kcal_per_mol": 0.5}
{"reaction": "O=C(O)C(NF)c1ccccc1 + O[N+](=O)[O-] (nitric acid) ⇌ O=C(O)C(NF)c1ccccc1[N+](=O)[O-] + O (water)", "type": "nitration of the aromatic ring with nitric acid", "delta_h_kcal_per_mol": -26.7, "delta_g_kcal_per_mol": -24.2}
{"reaction": "O=C(O)C(NS)B(O)O + CN (methylamine) ⇌ CNC(=O)C(NS)B(O)O + O (water)", "type": "condensation of the acid with methylamine", "delta_h_kcal_per_mol": -11.5, "delta_g_kcal_per_mol": -10.8}
{"reaction": "O=C(O)C(NS)B(O)O + CO (methanol) ⇌ COC(=O)C(NS)B(O)O + O (water)", "type": "esterification with methanol", "delta_h_kcal_per_mol": -4.6, "delta_g_kcal_per_mol": -3.4}
{"reaction": "O=C(O)C(NS)B(O)O + C (methane) ⇌ CC(=O)O (acetic acid) + OB(O)CNS", "type": "exchange of groups with methane", "delta_h_kcal_per_mol": 5.3, "delta_g_kcal_per_mol": 2.1}
{"reaction": "O=C(O)C(NS)B(O)O ⇌ OB(O)CNS + O=C=O (carbon dioxide)", "type": "loss of carbon dioxide", "delta_h_kcal_per_mol": -3.8, "delta_g_kcal_per_mol": -15.0}
{"reaction": "O=C(O)C(NS)c1ccc([N+](=O)[O-])cc1 + CN (methylamine) ⇌ CNC(=O)C(NS)c1ccc([N+](=O)[O-])cc1 + O (water)", "type": "condensation of the acid with methylamine", "delta_h_kcal_per_mol": -9.7, "delta_g_kcal_per_mol": -8.9}
{"reaction": "O=C(O)C(NS)c1ccc([N+](=O)[O-])cc1 + O[N+](=O)[O-] (nitric acid) ⇌ O=C(O)C(NS)c1ccc([N+](=O)[O-])cc1[N+](=O)[O-] + O (water)", "type": "nitration of the aromatic ring with nitric acid", "delta_h_kcal_per_mol": -23.3, "delta_g_kcal_per_mol": -21.1}
{"reaction": "O=C(O)C(NS)c1ccc([N+](=O)[O-])cc1 + ClCl (chlorine) ⇌ O=C(O)C(Cl)(NS)c1ccc([N+](=O)[O-])cc1 + Cl (hydrogen chloride)", "type": "chlorination of a saturated carbon", "delta_h_kcal_per_mol": -27.9, "delta_g_kcal_per_mol": -26.7}
{"reaction": "O=C(O)C(NS)c1ccc([N+](=O)[O-])cc1 + ClCl (chlorine) ⇌ O=C(O)C(NS)c1ccc([N+](=O)[O-])c(Cl)c1 + Cl (hydrogen chloride)", "type": "chlorination of the aromatic ring", "delta_h_kcal_per_mol": -22.5, "delta_g_kcal_per_mol": -21.8}
{"reaction": "O=C(O)C(N[SiH3])Oc1ccccc1 ⇌ [SiH3]NCOc1ccccc1 + O=C=O (carbon dioxide)", "type": "loss of carbon dioxide", "delta_h_kcal_per_mol": -8.9, "delta_g_kcal_per_mol": -19.6}
{"reaction": "O=C(O)C(N[SiH3])Oc1ccccc1 + CN (methylamine) ⇌ CNC(=O)C(N[SiH3])Oc1ccccc1 + O (water)", "type": "condensation of the acid with methylamine", "delta_h_kcal_per_mol": -11.3, "delta_g_kcal_per_mol": -10.4}
{"reaction": "O=C(O)C(N[SiH3])Oc1ccccc1 + ClCl (chlorine) ⇌ O=C(O)C(N[SiH3])Oc1ccc(Cl)cc1 + Cl (hydrogen chloride)", "type": "chlorination of the aromatic ring", "delta_h_kcal_per_mol": -28.6, "delta_g_kcal_per_mol": -28.2}
{"reaction": "O=C(O)C(N[SiH3])Oc1ccccc1 + CO (methanol) ⇌ COC(=O)C(N[SiH3])Oc1ccccc1 + O (water)", "type": "esterification with methanol", "delta_h_kcal_per_mol": -5.8, "delta_g_kcal_per_mol": -4.5}